Bond lengths and angles, calculated (isolated molecules, atoms numbered as in the SMILES, hydrogens last):

CC[C@@H]1SCC[C@@H](C)[C@H]1OCc1cccc(Br)c1C

| bond | length (Å) |
| --- | --- |
| C1-C2 | 1.523 |
| C2-C3 | 1.526 |
| C3-S4 | 1.818 |
| S4-C5 | 1.806 |
| C5-C6 | 1.520 |
| C6-C7 | 1.530 |
| C7-C8 | 1.526 |
| C7-C9 | 1.531 |
| C9-O10 | 1.430 |
| O10-C11 | 1.418 |
| C11-C12 | 1.509 |
| C12:C13 | 1.392 |
| C13:C14 | 1.390 |
| C14:C15 | 1.386 |
| C15:C16 | 1.390 |
| C16-Br17 | 1.895 |
| C16:C18 | 1.395 |
| C18-C19 | 1.501 |
| C9-C3 | 1.527 |
| C18:C12 | 1.407 |

| angle | value (degrees) |
| --- | --- |
| C1-C2-C3 | 113.7 |
| C2-C3-S4 | 108.0 |
| C2-C3-C9 | 111.8 |
| S4-C3-C9 | 109.8 |
| C3-S4-C5 | 99.8 |
| S4-C5-C6 | 112.1 |
| C5-C6-C7 | 113.2 |
| C6-C7-C8 | 112.3 |
| C6-C7-C9 | 111.4 |
| C8-C7-C9 | 112.3 |
| C7-C9-O10 | 108.4 |
| C7-C9-C3 | 114.5 |
| O10-C9-C3 | 108.5 |
| C9-O10-C11 | 114.0 |

C[C@@H]1CC[C@@H](N(C)c2nnsc2C(F)(F)F)[C@@H]([C@@H](F)CO)N1

| bond | length (Å) |
| --- | --- |
| C1-C2 | 1.516 |
| C2-C3 | 1.525 |
| C3-C4 | 1.525 |
| C4-C5 | 1.525 |
| C5-N6 | 1.466 |
| N6-C7 | 1.453 |
| N6-C8 | 1.358 |
| C8:N9 | 1.381 |
| N9:N10 | 1.289 |
| N10:S11 | 1.651 |
| S11:C12 | 1.700 |
| C12-C13 | 1.487 |
| C13-F14 | 1.338 |
| C13-F15 | 1.342 |
| C13-F16 | 1.339 |
| C5-C17 | 1.545 |
| C17-C18 | 1.522 |
| C18-F19 | 1.401 |
| C18-C20 | 1.517 |
| C20-O21 | 1.405 |
| C17-N22 | 1.470 |
| N22-C2 | 1.472 |
| C12:C8 | 1.393 |

| angle | value (degrees) |
| --- | --- |
| C1-C2-C3 | 111.8 |
| C1-C2-N22 | 108.3 |
| C3-C2-N22 | 111.9 |
| C2-C3-C4 | 111.3 |
| C3-C4-C5 | 109.4 |
| C4-C5-N6 | 112.2 |
| C4-C5-C17 | 112.9 |
| N6-C5-C17 | 113.0 |
| C5-N6-C7 | 120.2 |
| C5-N6-C8 | 118.5 |
| C7-N6-C8 | 121.4 |
| N6-C8-N9 | 117.3 |
| N6-C8-C12 | 130.8 |
| N9-C8-C12 | 111.9 |

C#Cc1ccn(C#C[C@@H]2Cc3ccccc3CO2)c1

| bond | length (Å) |
| --- | --- |
| C1#C2 | 1.207 |
| C2-C3 | 1.420 |
| C3:C4 | 1.433 |
| C4:C5 | 1.362 |
| C5:N6 | 1.385 |
| N6-C7 | 1.350 |
| C7#C8 | 1.204 |
| C8-C9 | 1.458 |
| C9-C10 | 1.524 |
| C10-C11 | 1.506 |
| C11:C12 | 1.395 |
| C12:C13 | 1.387 |
| C13:C14 | 1.393 |
| C14:C15 | 1.387 |
| C15:C16 | 1.394 |
| C16-C17 | 1.507 |
| C17-O18 | 1.414 |
| N6:C19 | 1.378 |
| C19:C3 | 1.372 |
| O18-C9 | 1.421 |
| C16:C11 | 1.394 |

| angle | value (degrees) |
| --- | --- |
| C1-C2-C3 | 179.2 |
| C2-C3-C4 | 126.6 |
| C2-C3-C19 | 126.0 |
| C4-C3-C19 | 107.4 |
| C3-C4-C5 | 107.6 |
| C4-C5-N6 | 108.0 |
| C5-N6-C7 | 125.3 |
| C5-N6-C19 | 109.3 |
| C7-N6-C19 | 125.4 |
| N6-C7-C8 | 179.5 |
| C7-C8-C9 | 178.3 |
| C8-C9-C10 | 111.6 |
| C8-C9-O18 | 108.9 |
| C10-C9-O18 | 109.5 |